Computed deprotonation enthalpies of OCN1CCN(S)CC1 (isolated molecules, 298.15 K, ±0.5 kcal/mol):

| ion formed | atom | deprotonation enthalpy (kcal/mol) |
| --- | --- | --- |
| OCN1CCN([S-])CC1 | S | 350.4 |
| [O-]CN1CCN(S)CC1 | O | 365.9 |